Calculated geometry (isolated molecules, Å, at the energy minimum)

C#CC[N@@]1C[C@@H]1C(=O)O, C6H7NO2:

Rotational constants (GHz): 3.676, 0.962, 0.867

16
C#CC[N@@]1C[C@@H]1C(=O)O C6H7NO2
H 0.3303 0.1228 1.3757
O -1.9232 1.0133 2.4896
C -0.7942 -1.0234 -0.1299
H 3.5649 -1.5620 0.6007
H 0.9308 0.0758 -2.2773
H -2.0779 1.2931 -0.4720
H -1.8075 -1.3263 -0.3498
N -0.3934 0.2549 -0.6967
C 0.9632 0.3869 -1.2340
C -0.5508 0.1546 0.7502
C 1.9977 -0.3760 -0.5293
H -0.0513 -1.8084 -0.0844
O -2.5178 1.4480 0.3828
H 1.2194 1.4453 -1.2144
C -1.7143 0.9125 1.3137
C 2.8244 -1.0112 0.0751

C#CC[N@@]1C[C@@H]1F, C5H6FN:

Rotational constants (GHz): 5.676, 1.667, 1.575

13
C#CC[N@@]1C[C@@H]1F C5H6FN
C 2.1999 -1.0720 -0.0580
H -0.8822 -1.9646 -0.0581
C 1.0183 -1.1138 -0.2940
C -0.4247 -1.1163 -0.5654
H 0.5010 1.3900 -0.6834
C -0.5003 1.3413 -0.2774
H -1.5494 1.1724 1.6570
N -1.1499 0.0850 -0.1558
H 0.1369 0.4253 1.6033
H -0.5899 -1.2473 -1.6344
C -0.7295 0.7926 1.0671
H 3.2429 -1.0500 0.1401
F -1.2731 2.3575 -0.7411

C#CC[N@@]1C[C@@H]1c1ccc(C(F)(F)F)cc1, C12H10F3N:

Rotational constants (GHz): 1.788, 0.197, 0.189

26
C#CC[N@@]1C[C@@H]1c1ccc(C(F)(F)F)cc1 C12H10F3N
C 0.0963 0.1281 0.2126
C -0.1138 -1.2758 -0.2181
H -0.0593 -2.0104 -3.0620
H -1.3107 3.2108 0.0240
H 0.7645 -1.9111 -0.1826
C 0.0458 -3.6905 -1.8140
H 1.1532 -5.4977 -1.0084
H 2.2655 1.9993 2.0381
H 1.9138 -0.3192 1.2615
C -0.8084 1.1314 -0.1343
C 0.6340 -4.6471 -1.3752
H -1.6520 0.8821 -0.7622
H -1.3529 -3.0471 0.2091
F 0.1729 5.0519 0.7599
C 0.4926 2.7433 1.0873
H -2.2190 -1.4450 0.4823
C -0.6133 2.4339 0.3013
H -1.5889 -2.8358 -2.8059
C -1.4068 -1.9834 0.0137
C 1.2022 0.4515 0.9965
C -0.6725 -2.5113 -2.3134
F 1.9651 4.4402 1.7893
F 0.0599 4.3202 2.7783
C 1.4029 1.7532 1.4365
N -1.0467 -1.5111 -1.3132
C 0.6755 4.1393 1.5990

C#CC[N@@]1C[C@@H]1c1ccc(OC)cc1, C12H13NO:

Rotational constants (GHz): 2.356, 0.281, 0.263

27
C#CC[N@@]1C[C@@H]1c1ccc(OC)cc1 C12H13NO
H 5.0319 -2.5580 1.5119
H 3.0532 -1.2722 -1.3523
H 0.2813 1.6734 -1.4126
C -2.7073 0.6124 -0.2118
H 1.7413 -1.0787 0.6882
H 4.3999 1.2185 -0.2692
C 4.2047 -0.5689 0.8038
H -0.5770 -1.6286 1.1536
H 1.8114 -0.3003 -2.3024
H -5.9204 0.7178 0.2049
C 0.0185 -0.0282 -0.1358
C -4.9603 0.2537 0.4039
H -2.1410 2.2289 -1.4873
H 3.4340 1.3398 1.1933
C 1.4541 -0.4009 -0.1089
N 2.4277 0.6252 -0.4671
C 4.6377 -1.6313 1.1753
H -2.9646 -1.0828 1.0975
H -4.9810 -0.7840 0.0659
C -2.2719 -0.4747 0.5368
H -4.7590 0.2801 1.4763
C -1.7812 1.3833 -0.9190
C -0.4366 1.0651 -0.8799
C 3.6489 0.7066 0.3327
C 2.2720 -0.5220 -1.3496
C -0.9106 -0.7820 0.5666
O -4.0058 1.0078 -0.3146